# Computed vibrations (gas phase, harmonic)

## CC(=O)c1cc(OCCOc2cnno2)nc(C)n1, C11H12N4O4

Vibrational wavenumbers, cm⁻¹: 20, 21, 30, 42, 52, 76, 90, 126, 139, 143, 160, 183, 200, 233, 270, 302, 312, 343, 359, 428, 461, 467, 529, 552, 575, 617, 626, 665, 686, 691, 724, 746, 756, 781, 862, 899, 917, 934, 951, 980, 999, 1010, 1045, 1048, 1069, 1082, 1089, 1109, 1124, 1129, 1146, 1252, 1257, 1267, 1307, 1322, 1378, 1386, 1397, 1409, 1424, 1437, 1450, 1457, 1464, 1467, 1473, 1489, 1495, 1504, 1505, 1611, 1630, 1638, 1763, 3056, 3058, 3064, 3070, 3119, 3127, 3129, 3130, 3169, 3172, 3240, 3315
Zero-point energy: 611 kJ/mol
Entropy at 298.15 K (vibrations below 60 cm^-1 counted as 60): 585.3 J/(mol K)
Rotational constants (GHz): 0.844, 0.131, 0.117

## CC(=O)c1cc(OCF)cc(S)c1Cl, C9H8ClFO2S

Vibrational wavenumbers, cm⁻¹: 44, 50, 70, 97, 138, 170, 183, 190, 198, 232, 252, 279, 315, 356, 370, 389, 464, 479, 555, 584, 598, 631, 641, 685, 726, 830, 876, 884, 918, 967, 1012, 1042, 1050, 1060, 1134, 1160, 1181, 1211, 1262, 1287, 1311, 1340, 1395, 1437, 1455, 1470, 1475, 1487, 1537, 1618, 1631, 1743, 2710, 3058, 3069, 3140, 3160, 3164, 3203, 3231
Zero-point energy: 402 kJ/mol
Entropy at 298.15 K (vibrations below 60 cm^-1 counted as 60): 497.9 J/(mol K)
Rotational constants (GHz): 0.668, 0.412, 0.263

## CC(=O)c1cc(P(C)C)ccc1O, C10H13O2P

Vibrational wavenumbers, cm⁻¹: 34, 67, 104, 132, 144, 170, 188, 196, 216, 217, 267, 320, 354, 357, 394, 430, 441, 500, 541, 621, 641, 654, 691, 723, 758, 760, 826, 845, 858, 880, 884, 915, 929, 968, 975, 989, 1051, 1091, 1131, 1163, 1242, 1280, 1317, 1325, 1337, 1357, 1402, 1419, 1448, 1465, 1468, 1477, 1478, 1479, 1488, 1516, 1626, 1654, 1700, 3027, 3029, 3052, 3114, 3114, 3125, 3129, 3130, 3169, 3172, 3187, 3206, 3398
Zero-point energy: 549 kJ/mol
Entropy at 298.15 K (vibrations below 60 cm^-1 counted as 60): 483.2 J/(mol K)
Rotational constants (GHz): 1.331, 0.400, 0.335